## Enthalpies of isomers, calculated (gas phase, 298.15 K)

### C18H27NOS (±0.3 kcal/mol)

| isomer | enthalpy above the lowest of these (kcal/mol) |
| --- | --- |
| c1cncc(C[C@@H]2CCO[C@H](SCC3CCCCC3)C2)c1 | 6.2 |
| c1cncc(C[C@@H]2CCO[C@@H](SCC3CCCCC3)C2)c1 | 0.0 |

### C10H13NO3S (±0.2 kcal/mol)

| isomer | enthalpy above the lowest of these (kcal/mol) |
| --- | --- |
| CS(=O)(=O)[C@@H](O)/C=C\c1ccc(N)cc1 | 2.2 |
| CS(=O)(=O)[C@@H](O)/C=C/c1ccc(N)cc1 | 0.0 |

### C9H12N2O (±0.5 kcal/mol)

| isomer | enthalpy above the lowest of these (kcal/mol) |
| --- | --- |
| N#CCC[C@@H](CN)c1ccco1 | 35.9 |
| CC(=O)NCc1cccc(N)c1 | 1.0 |
| C=C(C)c1cc(CC(C)=O)n[nH]1 | 33.8 |
| CC(=O)Cc1cc(C2CC2)[nH]n1 | 44.9 |
| CC(=O)N(C)Cc1ccncc1 | 15.0 |
| NCC(=O)NCc1ccccc1 | 7.1 |
| COCCC(=N)c1ccncc1 | 40.0 |
| CCC(=O)Nc1cccc(N)c1 | 0.0 |
| CC(=O)c1cnc(C(C)C)cn1 | 17.7 |
| CC(=O)c1ccc(CNN)cc1 | 38.9 |
| C/N=C(\Cc1ccncc1)OC | 34.5 |
| NC[C@@H](O)/C=C/c1ccncc1 | 33.3 |

### C9H13N5O4S (±0.3 kcal/mol)

| isomer | enthalpy above the lowest of these (kcal/mol) |
| --- | --- |
| NN[C@@H]1CSC[C@H]1Nc1nc(C(=O)CC(=O)O)no1 | 1.2 |
| NN[C@@H]1CSC[C@@H]1Nc1nc(C(=O)CC(=O)O)no1 | 0.0 |